## Calculated vibrations of OC/C(CCl)=N/O, C3H6ClNO2 (isolated molecules, harmonic)

Vibrational wavenumbers, cm⁻¹: 35, 112, 187, 230, 261, 347, 387, 417, 456, 530, 627, 753, 847, 933, 952, 1000, 1081, 1191, 1211, 1286, 1312, 1378, 1401, 1424, 1475, 1498, 1707, 3047, 3103, 3139, 3187, 3824, 3845
Zero-point energy: 61.7 kcal/mol
Entropy at 298.15 K (vibrations below 60 cm^-1 counted as 60): 369.6 J/(mol K)
Rotational constants (GHz): 2.684, 1.634, 1.101